**Computed conformers (isolated molecules, atoms numbered as in the SMILES, hydrogens last, ±0.4 kJ/mol)**

C=C(/C=C\C=O)C1CCC1:

| conformer | shape | ΔE (kJ/mol) |
| --- | --- | --- |
| 1 | C1-C2-C3-C4 50°; C3-C4-C5-O6 -173°; C1-C2-C7-C8 -11° | 0.00 |
| 2 | C1-C2-C3-C4 50°; C3-C4-C5-O6 -173°; C1-C2-C7-C8 -4° | 5.08 |
| 3 | C1-C2-C3-C4 48°; C3-C4-C5-O6 -173°; C1-C2-C7-C8 -1° | 6.02 |

C=C(/C=C/C=O)[C@@H]1CO1:

| conformer | shape | ΔE (kJ/mol) |
| --- | --- | --- |
| 1 | C1-C2-C3-C4 -175°; C3-C4-C5-O6 -179°; C1-C2-C7-C8 77° | 0.00 |
| 2 | C1-C2-C3-C4 177°; C3-C4-C5-O6 -180°; C1-C2-C7-C8 -43° | 6.76 |
| 3 | C1-C2-C3-C4 -175°; C3-C4-C5-O6 1°; C1-C2-C7-C8 78° | 8.00 |
| 4 | C1-C2-C3-C4 -26°; C3-C4-C5-O6 -180°; C1-C2-C7-C8 71° | 11.66 |
| 5 | C1-C2-C3-C4 177°; C3-C4-C5-O6 -2°; C1-C2-C7-C8 -44° | 12.97 |

C=C(/C=C\C=O)[C@@H]1CO1:

| conformer | shape | ΔE (kJ/mol) |
| --- | --- | --- |
| 1 | C1-C2-C3-C4 48°; C3-C4-C5-O6 -173°; C1-C2-C7-C8 -149° | 0.00 |
| 2 | C1-C2-C3-C4 -45°; C3-C4-C5-O6 172°; C1-C2-C7-C8 71° | 3.30 |
| 3 | C1-C2-C3-C4 46°; C3-C4-C5-O6 -171°; C1-C2-C7-C8 71° | 4.16 |
| 4 | C1-C2-C3-C4 -167°; C3-C4-C5-O6 22°; C1-C2-C7-C8 66° | 9.31 |
| 5 | C1-C2-C3-C4 -46°; C3-C4-C5-O6 172°; C1-C2-C7-C8 -45° | 9.49 |